# Enthalpies of homolysis of Cc1cccc(S(C)(=O)=O)c1CO, calculated (isolated molecules, 298.15 K, machine-learned potential, ±0.6 kcal/mol)

bond: radicals formed | enthalpy of homolysis (kcal/mol)
C-C: methyl radical, [CH3] + CS(=O)(=O)c1ccc[c]c1CO | 103.1
C-S: Cc1ccc[c]c1CO + C[S](=O)=O | 83.0
C-S: Cc1cccc([S](=O)=O)c1CO + methyl radical, [CH3] | 71.4
C-C: Cc1[c]c(S(C)(=O)=O)ccc1 + [CH2]O | 100.7
C-O: [CH2]c1c(C)cccc1S(C)(=O)=O + hydroxyl radical, [OH] | 82.9
C-H: [CH2]c1cccc(S(C)(=O)=O)c1CO + hydrogen atom, [H] | 91.0
C-H: Cc1[c]ccc(S(C)(=O)=O)c1CO + hydrogen atom, [H] | 112.6
C-H: Cc1c[c]cc(S(C)(=O)=O)c1CO + hydrogen atom, [H] | 113.2
C-H: Cc1cc[c]c(S(C)(=O)=O)c1CO + hydrogen atom, [H] | 113.9
C-H: [CH2]S(=O)(=O)c1cccc(C)c1CO + hydrogen atom, [H] | 103.8
C-H: Cc1cccc(S(C)(=O)=O)c1[CH]O + hydrogen atom, [H] | 80.8
O-H: Cc1cccc(S(C)(=O)=O)c1C[O] + hydrogen atom, [H] | 107.1